Tautomers, calculated (isolated molecules, 298.15 K, ±0.4 kcal/mol)

tautomer A	tautomer B	ΔH (A to B) (kcal/mol)	ΔG (A to B) (kcal/mol)
Nc1ccnc(O)n1	Nc1ccnc(=O)[nH]1	7.8	7.5
Nc1ccnc(O)n1	Nc1cc[nH]c(=O)n1	0.5	0.1
Nc1ccnc(O)n1	N=c1cc[nH]c(O)n1	16.4	16.2
Nc1ccnc(O)n1	N=c1cc[nH]c(=O)[nH]1	1.3	1.2